**Heats of reaction (calculated, gas phase, 298.15 K, ±3 kJ/mol)**

reaction	type	reaction enthalpy (kJ/mol)
C#CCNS(=O)(=O)c1cccc(C2CC2)c1 + methane, C -> acetylene, C#C + CCNS(=O)(=O)c1cccc(C2CC2)c1	exchange of groups with methane	13
C#CCNS(=O)(=O)c1cccc(C2CC2)c1 + chlorine, ClCl -> C#CCNS(=O)(=O)c1cc(Cl)cc(C2CC2)c1 + hydrogen chloride, Cl	chlorination of the aromatic ring	-119
C#CCNS(=O)(=O)c1cccc(C2CC2)c1 + nitric acid, O[N+](=O)[O-] -> C#CCNS(=O)(=O)c1cc(C2CC2)cc([N+](=O)[O-])c1 + water, O	nitration of the aromatic ring with nitric acid	-118
C#CCNS(=O)(=O)c1cccc(C2CC2)c1 + chlorine, ClCl -> C#CCNS(=O)(=O)c1cccc(C2(Cl)CC2)c1 + hydrogen chloride, Cl	chlorination of a saturated carbon	-121
O=C(NCO)NCc1ccccc1 + methane, C -> CNC(=O)NCO + toluene, Cc1ccccc1	exchange of groups with methane	18
O=C(NCO)NCc1ccccc1 + chlorine, ClCl -> O=C(NCO)NCc1ccccc1Cl + hydrogen chloride, Cl	chlorination of the aromatic ring	-121
O=C(NCO)NCc1ccccc1 + chlorine, ClCl -> O=C(NCO)NCc1ccc(Cl)cc1 + hydrogen chloride, Cl	chlorination of the aromatic ring	-123
O=C(NCO)NCc1ccccc1 + nitric acid, O[N+](=O)[O-] -> O=C(NCO)NCc1cccc([N+](=O)[O-])c1 + water, O	nitration of the aromatic ring with nitric acid	-126
NCc1nc(C(F)(F)F)cs1 + nitric acid, O[N+](=O)[O-] -> NCc1nc(C(F)(F)F)c([N+](=O)[O-])s1 + water, O	nitration of the aromatic ring with nitric acid	-71
NCc1nc(C(F)(F)F)cs1 + chlorine, ClCl -> NCc1nc(C(F)(F)F)c(Cl)s1 + hydrogen chloride, Cl	chlorination of the aromatic ring	-89
NCc1nc(C(F)(F)F)cs1 + methane, C -> methylamine, CN + Cc1nc(C(F)(F)F)cs1	exchange of groups with methane	16
NCc1nc(C(F)(F)F)cs1 + methane, C -> Cc1csc(CN)n1 + fluoroform, FC(F)F	exchange of groups with methane	11